## Enthalpies of homolysis (calculated, isolated molecules, 298.15 K, machine-learned potential, ±1.8 kJ/mol)

### N#CCOC(=O)CF

| bond | radicals formed | enthalpy of homolysis (kJ/mol) |
| --- | --- | --- |
| C-C | [C]#N + [CH2]OC(=O)CF | 475.8 |
| C-F | [CH2]C(=O)OCC#N + fluorine atom, [F] | 432.2 |
| C-O | N#CC[O] + O=[C]CF | 413.3 |
| C-H | N#CCOC(=O)[CH]F + hydrogen atom, [H] | 390.1 |
| C-C | N#CCO[C]=O + [CH2]F | 385.0 |
| C-H | N#C[CH]OC(=O)CF + hydrogen atom, [H] | 379.9 |
| C-O | [CH2]C#N + [O]C(=O)CF | 324.1 |

### carboxyoxirane, O=C(O)C1CO1

| bond | radicals formed | enthalpy of homolysis (kJ/mol) |
| --- | --- | --- |
| O-H | [O]C(=O)C1CO1 + hydrogen atom, [H] | 462.9 |
| C-O | O=[C]C1CO1 + hydroxyl radical, [OH] | 456.3 |
| C-H | O=C(O)C1[CH]O1 + hydrogen atom, [H] | 437.2 |
| C-H | O=C(O)[C]1CO1 + hydrogen atom, [H] | 423.9 |
| C-C | O=[C]O + [CH]1CO1 | 399.1 |